**Calculated bond dissociation enthalpies (gas phase, 298.15 K, some bonds left out, machine-learned potential, ±0.5 kcal/mol)**

CC(C)(C)c1cc(F)nc(C(C)(C)C)n1:

bond	radicals formed	bond dissociation enthalpy (kcal/mol)
C-F	CC(C)(C)c1c[c]nc(C(C)(C)C)n1 + [F]	124.6
C-H	CC(C)(C)c1[c]c(F)nc(C(C)(C)C)n1 + [H]	115.3
C-H	[CH2]C(C)(C)c1nc(F)cc(C(C)(C)C)n1 + [H]	102.4
C-H	[CH2]C(C)(C)c1cc(F)nc(C(C)(C)C)n1 + [H]	101.5
C-C	CC(C)(C)c1cc(F)n[c]n1 + C[C](C)C	98.4
C-C	C[C](C)C + CC(C)(C)c1n[c]cc(F)n1	96.6
C-C	[CH3] + C[C](C)c1cc(F)nc(C(C)(C)C)n1	75.7

CC(=O)C=CS(C)=O:

bond	radicals formed	bond dissociation enthalpy (kcal/mol)
C-H	CC(=O)C=[C]S(C)=O + [H]	109.6
C-H	CC(=O)[C]=CS(C)=O + [H]	107.3
C-H	[CH2]S(=O)C=CC(C)=O + [H]	102.3
C-H	[CH2]C(=O)C=CS(C)=O + [H]	95.6
C-C	C[C]=O + [CH]=CS(C)=O	94.9
C-C	[CH3] + CS(=O)C=C[C]=O	82.4
C-S	[CH]=CC(C)=O + C[S]=O	63.7
C-S	CC(=O)C=C[S]=O + [CH3]	50.5

COCC=CN(C)CCOC:

bond	radicals formed	bond dissociation enthalpy (kcal/mol)
C-H	COC[C]=CN(C)CCOC + [H]	111.2
C-H	COCC=[C]N(C)CCOC + [H]	106.3
C-C	[CH2]OC + [CH]=CN(C)CCOC	99.1
C-N	[CH]=CCOC + C[N]CCOC	97.3
C-H	[CH2]OCCN(C)C=CCOC + [H]	96.5
C-H	[CH2]OCC=CN(C)CCOC + [H]	95.9
C-H	CO[CH]CN(C)C=CCOC + [H]	95.6
C-H	[CH2]N(C=CCOC)CCOC + [H]	91.7
C-H	COC[CH]N(C)C=CCOC + [H]	90.1
C-O	[CH2]CN(C)C=CCOC + C[O]	86.2
C-O	[CH3] + COCCN(C)C=CC[O]	83.4
C-O	COCC=CN(C)CC[O] + [CH3]	82.6
C-H	CO[CH]C=CN(C)CCOC + [H]	82.2
C-C	[CH2]N(C)C=CCOC + [CH2]OC	77.4
C-N	C[N]C=CCOC + [CH2]COC	69.7
C-O	C[O] + [CH2]C=CN(C)CCOC	69.4
C-N	COCC=C[N]CCOC + [CH3]	69.3

CSCC(=O)OCC(N)=O:

bond	radicals formed	bond dissociation enthalpy (kcal/mol)
N-H	CSCC(=O)OCC([NH])=O + [H]	115.7
C-N	CSCC(=O)OC[C]=O + [NH2]	101.9
C-O	CSC[C]=O + NC(=O)C[O]	99.5
C-H	[CH2]SCC(=O)OCC(N)=O + [H]	95.5
C-H	CSCC(=O)O[CH]C(N)=O + [H]	94.9
C-C	[CH2]OC(=O)CSC + N[C]=O	87.9
C-H	CS[CH]C(=O)OCC(N)=O + [H]	87.6
C-C	[CH2]SC + NC(=O)CO[C]=O	87.5
C-O	CSCC([O])=O + [CH2]C(N)=O	84.2
C-S	[CH3] + NC(=O)COC(=O)C[S]	76.3
C-S	C[S] + [CH2]C(=O)OCC(N)=O	70.5